**Computed conformers (isolated molecules, atoms numbered as in the SMILES, hydrogens last, ±0.1 kcal/mol)**

**C=Cc1cccc(/C=C/CC2CC2)c1**

conformer,shape,ΔE (kcal/mol)
1,C1-C2-C3-C4 -171°; C6-C7-C8-C9 10°; C8-C9-C10-C11 -120°; C9-C10-C11-C12 -153°,0.00
2,C1-C2-C3-C4 -8°; C6-C7-C8-C9 14°; C8-C9-C10-C11 121°; C9-C10-C11-C12 83°,0.05
3,C1-C2-C3-C4 -5°; C6-C7-C8-C9 -15°; C8-C9-C10-C11 121°; C9-C10-C11-C12 154°,0.07
4,C1-C2-C3-C4 -177°; C6-C7-C8-C9 -158°; C8-C9-C10-C11 123°; C9-C10-C11-C12 152°,0.14
5,C1-C2-C3-C4 -180°; C6-C7-C8-C9 160°; C8-C9-C10-C11 120°; C9-C10-C11-C12 152°,0.14

**C=Cc1cccc(/C=C\CC2CC2)c1**

conformer,shape,ΔE (kcal/mol)
1,C1-C2-C3-C4 167°; C6-C7-C8-C9 -141°; C8-C9-C10-C11 -108°; C9-C10-C11-C12 -86°,0.00
2,C1-C2-C3-C4 -169°; C6-C7-C8-C9 142°; C8-C9-C10-C11 -137°; C9-C10-C11-C12 153°,0.24
3,C1-C2-C3-C4 -8°; C6-C7-C8-C9 140°; C8-C9-C10-C11 112°; C9-C10-C11-C12 152°,0.31
4,C1-C2-C3-C4 5°; C6-C7-C8-C9 -42°; C8-C9-C10-C11 111°; C9-C10-C11-C12 154°,0.38
5,C1-C2-C3-C4 -9°; C6-C7-C8-C9 137°; C8-C9-C10-C11 -124°; C9-C10-C11-C12 154°,0.45

**C[C@@](N)(c1cc(/C(C=O)=N/O)oc1C(N)=O)[N+](=O)[O-]**

conformer,shape,ΔE (kcal/mol)
1,C1-C2-N3-H23 -173°; C1-C2-C4-C5 -3°; C5-C6-C7-C8 0°; C6-C7-C8-O9 0°; C7-N10-O11-H27 -180°; hydrogen bond N3-H···O16 2.06 Å,0.00
2,C1-C2-N3-H23 -174°; C1-C2-C4-C5 -1°; C5-C6-C7-C8 160°; C6-C7-C8-O9 -17°; C7-N10-O11-H27 178°; hydrogen bond N3-H···O16 2.04 Å,1.74
3,C1-C2-N3-H23 -173°; C1-C2-C4-C5 -3°; C5-C6-C7-C8 -161°; C6-C7-C8-O9 17°; C7-N10-O11-H27 -178°; hydrogen bond N3-H···O16 2.05 Å,2.03
4,C1-C2-N3-H23 62°; C1-C2-C4-C5 105°; C5-C6-C7-C8 -3°; C6-C7-C8-O9 -3°; C7-N10-O11-H27 179°; hydrogen bond N3-H···O16 2.08 Å,2.98

**CN[C@@H]1C[C@@H]2CCCCSC[C@@H]2C[C@@H]1Br**

conformer,shape,ΔE (kcal/mol)
1,C1-N2-C3-C4 -177°; N2 on C3 equatorial; C6 on C5 equatorial; C11 on C12 axial; Br15 on C14 axial,0.00
2,C1-N2-C3-C4 -172°; N2 on C3 equatorial; C6 on C5 equatorial; C11 on C12 axial; Br15 on C14 axial,2.06
3,C1-N2-C3-C4 -78°; N2 on C3 equatorial; C6 on C5 equatorial; C11 on C12 axial; Br15 on C14 axial,2.72
4,C1-N2-C3-C4 -175°,3.20

**CN[C@@H]1C[C@@H]2CCCCSC[C@@H]2C[C@H]1Br**

conformer,shape,ΔE (kcal/mol)
1,C1-N2-C3-C4 -72°; N2 on C3 equatorial; C6 on C5 equatorial; C11 on C12 axial; Br15 on C14 equatorial,0.00
2,C1-N2-C3-C4 70°; N2 on C3 equatorial; C6 on C5 equatorial; C11 on C12 axial; Br15 on C14 equatorial,1.13
3,C1-N2-C3-C4 -155°; N2 on C3 axial; C6 on C5 axial; C11 on C12 equatorial; Br15 on C14 axial,1.37
4,C1-N2-C3-C4 -70°; N2 on C3 axial; C6 on C5 axial; C11 on C12 equatorial; Br15 on C14 axial,2.01

**CN[C@@H]1C[C@H]2CCCCSC[C@@H]2C[C@@H]1Br**

conformer,shape,ΔE (kcal/mol)
1,C1-N2-C3-C4 -69°; N2 on C3 axial; C6 on C5 equatorial; C11 on C12 equatorial; Br15 on C14 equatorial,0.00
2,C1-N2-C3-C4 -68°; N2 on C3 axial; C6 on C5 equatorial; C11 on C12 equatorial; Br15 on C14 equatorial,0.81
3,C1-N2-C3-C4 -175°,6.70
4,C1-N2-C3-C4 -57°,7.31